**Computed electron affinities of radicals (isolated molecules, 298.15 K, ±1.8 kJ/mol)**

radical          anion             electron affinity (kJ/mol)
N#C[C]1CCN(F)C1  N#C[C-]1CCN(F)C1  154.7
N#C[C]1CCNC1     N#C[C-]1CCNC1     124.9
N#CC1CC[N]C1     N#CC1CC[N-]C1     126.4